## Geometry (computed, isolated molecules, Å, at the energy minimum)

### C#CCC[C@@H](C=O)N(C)C, C8H13NO

Rotational constants (GHz): 1.641, 0.982, 0.734

23
C#CCC[C@@H](C=O)N(C)C C8H13NO
C 0.575 0.750 1.850
H 2.159 2.237 -1.309
O 1.182 0.003 2.579
N 0.454 1.423 -0.437
H 2.469 1.239 0.113
C -0.373 1.493 -1.627
H 0.213 -1.190 -0.975
H -0.149 -3.096 0.583
C -3.067 -1.816 0.288
H -1.417 1.607 -1.344
H 0.385 1.799 2.132
H -0.078 2.363 -2.213
H -4.099 -1.711 0.062
C 1.862 1.329 -0.788
C 0.030 0.374 0.485
C -0.474 -2.091 0.853
C -1.900 -1.958 0.556
C 0.373 -1.061 0.097
H -0.312 -1.982 1.925
H 1.424 -1.257 0.308
H -1.060 0.466 0.572
H 2.085 0.473 -1.439
H -0.281 0.607 -2.270

### COCC/N=C\[C@@H]1CO1, C6H11NO2

Rotational constants (GHz): 2.446, 1.063, 0.813

20
COCC/N=C\[C@@H]1CO1 C6H11NO2
C -1.468 -0.920 -0.702
O 0.705 1.047 -0.007
C 1.784 0.184 0.281
N 0.388 -1.761 0.733
O -2.728 -1.494 -1.091
H 2.284 -1.849 -0.075
H -2.983 0.614 -1.135
C -0.842 -1.601 0.456
H 2.682 0.510 -0.257
H 1.100 -1.187 -1.203
C 0.951 2.358 0.446
H 0.082 2.958 0.189
C -2.729 -0.209 -0.481
H -1.567 -2.019 1.154
H 1.836 2.783 -0.036
H -0.848 -0.596 -1.523
C 1.403 -1.214 -0.153
H 1.097 2.379 1.530
H -3.147 -0.178 0.518
H 2.000 0.194 1.355

### COCC[C@@](O)(NC(C)=O)OC, C7H15NO4

Rotational constants (GHz): 1.087, 0.732, 0.518

27
COCC[C@@](O)(NC(C)=O)OC C7H15NO4
H -2.222 -2.832 -1.216
O 3.201 0.168 0.356
H 0.567 3.366 0.233
O 0.412 1.477 -0.613
H 2.158 1.317 1.275
H 0.374 -1.202 0.004
C 2.759 -2.052 -0.394
C 0.464 0.789 0.625
C -0.002 2.830 -0.524
H -1.069 2.913 -0.299
H 3.240 -1.925 -1.362
H 0.184 3.267 -1.500
H -3.550 -1.805 -0.634
H 1.916 -2.731 -0.496
H -1.251 1.581 1.592
H -2.490 -1.230 -1.942
H -1.990 0.661 -0.640
C -1.958 0.060 0.274
C -0.924 0.606 1.232
N 1.034 -0.502 0.302
H -2.949 0.086 0.740
H 3.490 -2.476 0.289
C -2.525 -1.809 -1.015
O 1.234 1.458 1.557
H -0.830 -0.044 2.100
O -1.632 -1.282 -0.058
C 2.359 -0.692 0.113

### CC(=O)NC/C=N\CC=O, C6H10N2O2

Rotational constants (GHz): 2.705, 0.716, 0.611

20
CC(=O)NC/C=N\CC=O C6H10N2O2
O 2.016 -0.520 0.844
C -2.187 0.047 0.737
H -0.213 -0.406 1.114
H -1.777 -1.161 2.503
O -2.995 0.571 -0.010
C -0.284 0.753 -0.640
C 2.506 0.228 -1.398
H -3.315 -1.484 1.674
N 1.420 -0.559 -1.941
C -2.611 -0.710 1.970
H -0.547 -0.949 -1.996
H -3.132 -0.023 2.633
N -0.844 0.117 0.532
H 3.771 0.349 0.406
C 2.783 -0.007 0.067
H 2.366 1.311 -1.511
H 0.492 1.456 -0.346
C 0.226 -0.302 -1.587
H -1.098 1.302 -1.112
H 3.422 -0.013 -1.940

### Fc1ccc2cnccc2c1, C9H6FN

Rotational constants (GHz): 2.953, 0.812, 0.637

17
Fc1ccc2cnccc2c1 C9H6FN
H 1.294 2.394 0.748
H -1.647 -2.142 -0.454
C -0.751 -1.539 -0.513
C 1.481 -1.164 -1.275
N -1.826 1.354 1.527
F 2.528 -1.620 -1.977
C 0.451 0.510 0.080
H -0.735 3.051 1.988
H -2.716 -0.395 0.954
C -0.697 2.111 1.455
C 1.568 0.048 -0.656
C 0.336 -1.979 -1.221
H 0.341 -2.928 -1.736
H 2.471 0.636 -0.729
C 0.429 1.746 0.767
C -0.714 -0.288 0.149
C -1.814 0.205 0.893